# Enthalpies of isomers, calculated (gas phase, 298.15 K)

## C10H12O2S (±2 kJ/mol)

| isomer | ΔH relative to the lowest isomer listed (kJ/mol) |
| --- | --- |
| O=C(O)[C@H](CS)Cc1ccccc1 | 0 |
| O=C1[C@H](CO)CC[C@H]1c1cccs1 | 92 |
| CCCC(=O)C(=O)Cc1cccs1 | 110 |
| C/C=C/c1cccc(S(C)(=O)=O)c1 | 131 |
| COc1ccc(COC(C)=S)cc1 | 144 |
| CC(=O)C/C=C\OCc1cccs1 | 186 |

## C12H22N2O2 (±3 kJ/mol)

| isomer | ΔH relative to the lowest isomer listed (kJ/mol) |
| --- | --- |
| CC(=O)N[C@H]1C[C@@H](C(N)=O)CC[C@@H]1C(C)C | 0 |
| CN[C@]12CCC[C@@]1(NC(=O)OC)C[C@H](C)C2 | 97 |

## C14H19ClF5NS2 (±1.4 kJ/mol)

| isomer | ΔH relative to the lowest isomer listed (kJ/mol) |
| --- | --- |
| F[C@H]1CC[C@H](C(F)(F)F)[C@@H]2CN[C@@]3(F)CSCC[C@@H]3[C@]2(Cl)SC1 | 0 |
| F[C@H]1CC[C@@H](C(F)(F)F)[C@H]2CN[C@]3(F)CSCC[C@H]3[C@]2(Cl)SC1 | 29 |
| F[C@H]1CC[C@@H](C(F)(F)F)[C@H]2CN[C@@]3(F)CSCC[C@H]3[C@]2(Cl)SC1 | 50 |
| F[C@H]1CC[C@H](C(F)(F)F)[C@@H]2CN[C@]3(F)CSCC[C@H]3[C@@]2(Cl)SC1 | 58 |

## C9H11F3N2OS (±1.1 kJ/mol)

| isomer | ΔH relative to the lowest isomer listed (kJ/mol) |
| --- | --- |
| CS[C@H]1C[C@@H](OC(F)(F)F)Cc2cn[nH]c21 | 0 |
| CS[C@H]1C[C@H](OC(F)(F)F)Cc2cn[nH]c21 | 1 |

## C5H10ClNO (±0.8 kJ/mol)

| isomer | ΔH relative to the lowest isomer listed (kJ/mol) |
| --- | --- |
| CO/C=C/N(C)CCl | 0 |
| CO/C=C\N(C)CCl | 2 |

## C8H9N (±1.7 kJ/mol)

| isomer | ΔH relative to the lowest isomer listed (kJ/mol) |
| --- | --- |
| N/C=C\c1ccccc1 | 0 |
| C=Cc1cccc(N)c1 | 0 |
| C=C(C)c1ccccn1 | 14 |
| C=Cc1cccnc1C | 17 |
| C=C(C)c1cccnc1 | 23 |
| C=CCc1ccccn1 | 33 |
| C=CCc1cccnc1 | 40 |
| c1ccc(C2CC2)nc1 | 55 |
| c1cncc(C2CC2)c1 | 62 |
| C#Cc1ccc(CC)[nH]1 | 132 |
| C#CCc1ccc(C)[nH]1 | 141 |
| C#C[C@H]1CCN(C#C)C1 | 356 |

## C11H9F3O2 (±3 kJ/mol)

| isomer | ΔH relative to the lowest isomer listed (kJ/mol) |
| --- | --- |
| CC(=O)O/C=C\c1cccc(C(F)(F)F)c1 | 0 |
| C=Cc1cc(OC(C)=O)ccc1C(F)(F)F | 16 |

## C11H13N3OS (±1.1 kJ/mol)

| isomer | ΔH relative to the lowest isomer listed (kJ/mol) |
| --- | --- |
| O=C(Nc1ccccc1)N[C@H]1[C@@H]2NCS[C@@H]21 | 0 |
| O=C(Nc1ccccc1)N[C@H]1[C@H]2NCS[C@@H]12 | 1 |